**Conformers, calculated (isolated molecules, atoms numbered as in the SMILES, hydrogens last, from a machine-learned potential, ±0.4 kJ/mol)**

C=C(COC)CO/C=C/S(C)(=O)=O:

conformer: shape | energy above the lowest (kJ/mol)
1: C1-C2-C3-O4 129°; C2-C3-O4-C5 174°; C1-C2-C6-O7 119°; C2-C6-O7-C8 88°; C6-O7-C8-C9 -173° | 0.0
2: C1-C2-C3-O4 127°; C2-C3-O4-C5 175°; C1-C2-C6-O7 123°; C2-C6-O7-C8 177°; C6-O7-C8-C9 1° | 2.5
3: C1-C2-C3-O4 -130°; C2-C3-O4-C5 -179°; C1-C2-C6-O7 -3°; C2-C6-O7-C8 179°; C6-O7-C8-C9 1° | 3.9
4: C1-C2-C3-O4 119°; C2-C3-O4-C5 -72°; C1-C2-C6-O7 111°; C2-C6-O7-C8 98°; C6-O7-C8-C9 -6° | 4.6
5: C1-C2-C3-O4 128°; C2-C3-O4-C5 -70°; C1-C2-C6-O7 7°; C2-C6-O7-C8 80°; C6-O7-C8-C9 -4° | 5.7

C#C[C@@]1(C)[C@@H](F)C[C@@]1(C)/C=N\O:

1: C7-C8-C10-N11 -53°; C10-N11-O12-H24 178° | 0.0
2: C7-C8-C10-N11 163°; C10-N11-O12-H24 -177° | 2.2
3: C7-C8-C10-N11 -63°; C10-N11-O12-H24 178° | 7.6